Calculated bond strengths (gas phase, 298.15 K, machine-learned potential, ±0.4 kcal/mol):

**CC(C)(Br)CC=O**

bond	radicals formed	bond dissociation enthalpy (kcal/mol)
C-Br	C[C](C)CC=O + [Br]	69.3
C-C	C[C](C)Br + [CH2]C=O	79.9
C-C	[CH2]C(C)(C)Br + [CH]=O	80.3
C-C	[CH3] + C[C](Br)CC=O	88.1
C-H	CC(C)(Br)C[C]=O + [H]	88.8
C-H	CC(C)(Br)[CH]C=O + [H]	92.3
C-H	[CH2]C(C)(Br)CC=O + [H]	99.9

**CC(C)(Br)CCO**

bond	radicals formed	bond dissociation enthalpy (kcal/mol)
C-Br	C[C](C)CCO + [Br]	70.7
C-C	[CH2]C(C)(C)Br + [CH2]O	83.7
C-C	[CH3] + C[C](Br)CCO	87.0
C-C	C[C](C)Br + [CH2]CO	87.4
C-H	CC(C)(Br)C[CH]O + [H]	93.1
C-O	[CH2]CC(C)(C)Br + [OH]	93.5
C-H	CC(C)(Br)[CH]CO + [H]	96.2
C-H	[CH2]C(C)(Br)CCO + [H]	100.3
O-H	CC(C)(Br)CC[O] + [H]	104.5